**Proton affinities of Cc1ccc2cc(C=O)oc2c1 (computed, isolated molecules, 298.15 K, machine-learned potential, ±0.5 kcal/mol)**

ion formed: atom; proton affinity (kcal/mol)
Cc1ccc2cc(C=[OH+])oc2c1: O; 209.5